Enthalpies of isomers (calculated, gas phase, 298.15 K, from a machine-learned potential, ±1 kJ/mol)

C12H16OS:

isomer: ΔH relative to the lowest isomer listed (kJ/mol)
CC(C)(C)[C@@H](C=O)/C=C/c1cccs1: 0
CC(C)(C)[C@@H](C=O)/C=C\c1cccs1: 6

C16H21F3N2O3:

COC(=O)c1cnn([C@@H](C)[C@]23CCCCC[C@H]2CO3)c1C(F)(F)F: 0
COC(=O)c1cnn([C@@H](C)[C@@]23CCCCC[C@@H]2CO3)c1C(F)(F)F: 2
COC(=O)c1cnn([C@@H](C)[C@@]23CCCCC[C@H]2CO3)c1C(F)(F)F: 37
COC(=O)c1cnn([C@@H](C)[C@]23CCCCC[C@@H]2CO3)c1C(F)(F)F: 39

C8H13NO3:

CC(=O)O/C=C/N(C)C[C@@H]1CO1: 0
CC(=O)O/C=C\N(C)C[C@@H]1CO1: 3

C5H12ClN3S2:

NN[C@@H]1CC[C@@H](S)N[C@H](Cl)S1: 0
NN[C@@H]1CC[C@H](S)N[C@@H](Cl)S1: 2
NN[C@@H]1CC[C@@H](S)N[C@@H](Cl)S1: 10
NN[C@@H]1CC[C@H](S)N[C@H](Cl)S1: 16

C14H14O:

C#CC/C=C/[C@@H](C=O)Cc1ccccc1: 0
C#CC/C=C\[C@@H](C=O)Cc1ccccc1: 1

C13H14NO2P:

CP(C)c1cc(/C=N/O)cc2c(O)cccc12: 0
CP(C)c1cc(/C=N\O)cc2c(O)cccc12: 13

C9H14N2O:

CC(=O)N[C@@H]1CCCC[C@H]1C#N: 0
CC(=O)N[C@@H]1CCCC[C@@H]1C#N: 6

C13H15FO6:

O=C(O)[C@@H]1[C@@H](OCO)COC[C@H]1Oc1cccc(F)c1: 0
O=C(O)[C@@H]1[C@H](OCO)COC[C@H]1Oc1cccc(F)c1: 5
O=C(O)[C@H]1[C@@H](OCO)COC[C@H]1Oc1cccc(F)c1: 10
O=C(O)[C@@H]1[C@@H](OCO)COC[C@@H]1Oc1cccc(F)c1: 14